# Tautomers (calculated, gas phase, 298.15 K, ±0.5 kcal/mol)

{"tautomer_a": "CC(C)(C)C1CCC(C=O)C1", "tautomer_b": "CC(C)(C)C1CCC(=CO)C1", "delta_h_a_to_b_kcal_per_mol": 7.3, "delta_g_a_to_b_kcal_per_mol": 7.2}
{"tautomer_a": "CC(C)C1CCC(C(N)=O)C1", "tautomer_b": "CC(C)C1CCC(C(=N)O)C1", "delta_h_a_to_b_kcal_per_mol": 11.6, "delta_g_a_to_b_kcal_per_mol": 12.2}
{"tautomer_a": "CC(C)C1CCC(C(N)=O)C1", "tautomer_b": "CC(C)C1CCC(=C(N)O)C1", "delta_h_a_to_b_kcal_per_mol": 21.8, "delta_g_a_to_b_kcal_per_mol": 21.8}
{"tautomer_a": "CCC1CCC(C=O)C1", "tautomer_b": "CCC1CCC(=CO)C1", "delta_h_a_to_b_kcal_per_mol": 7.0, "delta_g_a_to_b_kcal_per_mol": 7.0}
{"tautomer_a": "CCC1CCC(NC(C)=O)C1", "tautomer_b": "CCC1CCC(N=C(C)O)C1", "delta_h_a_to_b_kcal_per_mol": 12.6, "delta_g_a_to_b_kcal_per_mol": 13.2}
{"tautomer_a": "CCC1CCC(NC(C)=O)C1", "tautomer_b": "C=C(O)NC1CCC(CC)C1", "delta_h_a_to_b_kcal_per_mol": 23.9, "delta_g_a_to_b_kcal_per_mol": 25.1}
{"tautomer_a": "CCC1CCC([N+](=O)[O-])C1", "tautomer_b": "CCC1CCC(=[N+]([O-])O)C1", "delta_h_a_to_b_kcal_per_mol": 9.5, "delta_g_a_to_b_kcal_per_mol": 9.2}
{"tautomer_a": "COC(=O)C1CCC(C(=O)O)C1", "tautomer_b": "COC(O)=C1CCC(C(=O)O)C1", "delta_h_a_to_b_kcal_per_mol": 27.3, "delta_g_a_to_b_kcal_per_mol": 26.3}
{"tautomer_a": "COC(=O)C1CCC(C(=O)O)C1", "tautomer_b": "COC(O)=C1CCC(=C(O)O)C1", "delta_h_a_to_b_kcal_per_mol": 52.7, "delta_g_a_to_b_kcal_per_mol": 50.9}
{"tautomer_a": "COC(=O)C1CCC(C(=O)O)C1", "tautomer_b": "COC(=O)C1CCC(=C(O)O)C1", "delta_h_a_to_b_kcal_per_mol": 24.7, "delta_g_a_to_b_kcal_per_mol": 23.8}